## Bonds broken and formed (computed, gas phase, 298.15 K, bond dissociation enthalpies in kJ/mol, ±2 kJ/mol)

OCOCn1cnnn1 + hydrogen chloride, Cl → OCCl + OCn1cnnn1: ΔH 17 kJ/mol
  broken: C-O in OCOCn1cnnn1 385, Cl-H in hydrogen chloride, Cl 431
  formed: C-Cl in OCCl 348, O-H in OCn1cnnn1 451

FCC(Br)CCc1cccs1 + hydrogen chloride, Cl → ClC(Br)CCc1cccs1 + fluoromethane, CF: ΔH 49 kJ/mol
  broken: C-C in FCC(Br)CCc1cccs1 380, Cl-H in hydrogen chloride, Cl 431
  formed: C-Cl in ClC(Br)CCc1cccs1 339, C-H in fluoromethane, CF 423